**Proton affinities of OCC1CCNC1 (computed, gas phase, 298.15 K, ±0.019 eV)**

ion formed,atom,proton affinity (eV)
OCC1CC[NH2+]C1,N,10.145